Enthalpies of isomers, computed (gas phase, 298.15 K)

**C5H7NO4 (±0.8 kJ/mol)**

isomer: ΔH relative to the lowest isomer listed (kJ/mol)
O=C[C@@H](C[C@@H]1CO1)[N+](=O)[O-]: 0.0
O=C[C@@H](C[C@H]1CO1)[N+](=O)[O-]: 2.4

**C11H15N3O (±1 kJ/mol)**

O/N=C/c1cnc(CC2CCCC2)nc1: 0.0
O/N=C\c1cnc(CC2CCCC2)nc1: 5.7

**C8H10O5 (±1 kJ/mol)**

C=C(CO/C=C/C(=O)O)OC(C)=O: 0.0
C=C(CO/C=C\C(=O)O)OC(C)=O: 12.9

**C7H8F2OS (±2 kJ/mol)**

OCCc1ccc(C(F)F)s1: 0.0
FC(F)COCc1cccs1: 36.2
CC#CCC(=O)SCC(F)F: 108.2
C#CCCC(=O)SCC(F)F: 114.5